Computed conformers of CN(C)C/N=C/C1CC1 (gas phase, atoms numbered as in the SMILES, hydrogens last, ±0.1 kcal/mol)

conformer,shape,relative energy (kcal/mol)
1,C1-N2-C4-N5 64°; N2-C4-N5-C6 124°; N5-C6-C7-C8 146°,0.00
2,C1-N2-C4-N5 -62°; N2-C4-N5-C6 123°; N5-C6-C7-C8 34°,0.13
3,C1-N2-C4-N5 64°; N2-C4-N5-C6 124°; N5-C6-C7-C8 -147°,1.31
4,C1-N2-C4-N5 64°; N2-C4-N5-C6 124°; N5-C6-C7-C8 37°,1.45